Torsional profiles of C[S@@](=O)c1cccc(CCl)c1 (calculated, isolated molecules, the rest relaxed at each angle, atoms numbered as in the SMILES, hydrogens last, ±0.004 eV):

C1-S2-C4-C5 angle (degrees)	torsional energy (eV)
-120	0.027
-60	0.094
0	0.193
60	0.024
120	0.061
180	0.178